## Calculated geometry and vibrations (gas phase, Å, at the energy minimum)

### COC(=O)c1cccc(OCC2CC2)c1, C12H14O3

Harmonic vibrations (cm^-1): 35, 47, 56, 80, 110, 130, 160, 163, 206, 230, 245, 311, 344, 352, 406, 443, 468, 522, 556, 601, 681, 695, 771, 781, 809, 822, 828, 856, 901, 908, 926, 942, 966, 996, 1012, 1036, 1048, 1055, 1070, 1081, 1104, 1136, 1141, 1178, 1186, 1202, 1206, 1223, 1228, 1273, 1297, 1308, 1326, 1361, 1382, 1453, 1472, 1476, 1486, 1496, 1508, 1515, 1522, 1529, 1640, 1651, 1774, 3004, 3054, 3065, 3147, 3147, 3152, 3178, 3179, 3191, 3208, 3229, 3231, 3234, 3246
Zero-point energy: 6.508 eV
Entropy at 298.15 K (vibrations below 60 cm^-1 counted as 60): 504.0 J/(mol K)
Rotational constants (GHz): 1.197, 0.267, 0.223

29
C12H14O3
H 0.919 -1.631 3.830
O 1.644 0.845 -2.619
C 1.575 0.423 4.364
O -0.913 -0.183 1.691
C 0.643 -0.756 4.399
C -1.667 -0.616 -2.367
H 1.385 1.653 -5.065
H -3.539 -1.431 -1.700
H 2.478 0.332 3.778
H 1.672 1.024 5.254
O 0.207 0.177 -4.205
C 1.180 0.591 -5.168
C -0.160 0.094 -0.602
H 0.740 0.377 -6.135
H 0.112 -0.956 5.316
H -0.509 1.096 4.043
H 0.390 1.418 1.704
H 2.104 0.036 -5.034
C -1.093 -0.295 0.351
C 0.300 0.417 2.135
C -0.457 -0.070 -1.959
C 0.580 0.368 -2.930
H 0.794 0.523 -0.341
C -2.313 -0.847 -0.054
C 0.268 0.471 3.625
H -1.880 -0.734 -3.418
H 1.154 -0.180 1.798
C -2.592 -1.004 -1.400
H -3.021 -1.142 0.707

### COC(=O)c1cccc(OCCN)c1, C10H13NO3

Harmonic vibrations (cm^-1): 33, 51, 62, 95, 113, 153, 162, 198, 212, 246, 260, 280, 326, 353, 423, 442, 478, 524, 556, 621, 685, 694, 767, 802, 814, 852, 878, 906, 928, 934, 940, 991, 1013, 1027, 1067, 1114, 1122, 1132, 1150, 1186, 1189, 1209, 1222, 1266, 1269, 1316, 1326, 1349, 1351, 1407, 1451, 1476, 1490, 1496, 1508, 1508, 1510, 1523, 1632, 1657, 1663, 1780, 3000, 3019, 3066, 3075, 3084, 3148, 3179, 3193, 3216, 3222, 3231, 3512, 3598
Zero-point energy: 6.059 eV
Entropy at 298.15 K (vibrations below 60 cm^-1 counted as 60): 493.3 J/(mol K)
Rotational constants (GHz): 1.677, 0.289, 0.252

27
C10H13NO3
H 1.638 0.787 4.026
H 2.097 2.493 3.994
C -2.373 -3.244 -3.439
C -1.429 -1.963 -1.739
H -0.062 2.260 4.996
O -2.062 -2.601 -0.933
H 0.093 -0.401 -3.407
C 1.228 1.183 -0.620
H -0.649 1.551 3.657
C -0.352 -0.547 -0.047
H -2.052 -4.179 -2.988
H -3.388 -3.025 -3.118
H 1.627 1.417 -2.708
C 1.369 1.770 3.623
H -2.315 -3.299 -4.520
O 0.594 0.702 1.679
H 2.509 1.465 1.822
O -1.491 -2.183 -3.061
C 1.069 0.862 -1.967
C -0.497 -0.857 -1.391
C 1.488 1.715 2.122
H 1.204 2.678 1.690
C 0.513 0.474 0.343
N 0.033 2.220 3.991
H -0.905 -1.101 0.698
H 1.900 1.978 -0.338
C 0.214 -0.153 -2.365

### COC(=O)c1cccc(OCN)c1, C9H11NO3

Harmonic vibrations (cm^-1): 39, 67, 100, 101, 127, 162, 193, 208, 242, 305, 345, 371, 374, 440, 442, 512, 556, 613, 681, 694, 770, 800, 822, 843, 900, 926, 926, 960, 996, 1000, 1018, 1040, 1103, 1141, 1179, 1186, 1195, 1223, 1258, 1267, 1309, 1326, 1359, 1400, 1425, 1472, 1486, 1496, 1509, 1526, 1533, 1639, 1651, 1680, 1775, 3045, 3066, 3100, 3148, 3179, 3192, 3209, 3230, 3230, 3530, 3618
Zero-point energy: 5.285 eV
Entropy at 298.15 K (vibrations below 60 cm^-1 counted as 60): 465.3 J/(mol K)
Rotational constants (GHz): 1.535, 0.415, 0.329

24
C9H11NO3
C -1.333 1.034 1.937
H 2.636 -3.612 2.205
H 0.830 -2.984 0.005
H -1.927 1.555 2.674
O 0.364 0.774 -2.525
H 1.302 -4.464 1.789
H -1.424 3.878 -3.287
C -0.300 1.334 -1.686
O 0.694 -1.956 1.789
C -1.230 1.541 0.643
C -0.462 0.854 -0.288
C 0.203 -0.327 0.055
H -0.754 -0.537 3.290
H 0.203 3.167 -3.482
H -1.225 2.240 -3.971
C -0.681 -0.134 2.291
H -1.736 2.450 0.361
O -0.976 2.468 -1.922
C -0.841 2.965 -3.257
N 2.028 -3.856 1.436
H 0.786 -0.817 -0.709
C 0.092 -0.821 1.349
H 2.277 -2.057 0.467
C 1.475 -2.697 0.836